## Proton affinities of N#CCC1OCOO1 (computed, isolated molecules, 298.15 K, ±0.5 kcal/mol)

ion formed: atom, proton affinity (kcal/mol)
[NH+]#CCC1OCOO1: N, 188.9
N#CCC1OC[OH+]O1: O, 173.3
N#CCC1OOC[OH+]1: O, 172.4
N#CCC1OCO[OH+]1: O, 169.3